## Calculated enthalpies of homolysis of C=CC(C(N)=O)S(C)=O (gas phase, 298.15 K, machine-learned potential, ±2 kJ/mol)

bond: radicals formed | enthalpy of homolysis (kJ/mol)
C-C: [CH]=C + CS(=O)[CH]C(N)=O | 409
C-C: C=C[CH]S(C)=O + N[C]=O | 316
C-N: C=CC([C]=O)S(C)=O + [NH2] | 438
C-S: C=C[CH]C(N)=O + C[S]=O | 164
C-S: C=CC([S]=O)C(N)=O + [CH3] | 239
C-H: [CH]=CC(C(N)=O)S(C)=O + [H] | 466
C-H: C=[C]C(C(N)=O)S(C)=O + [H] | 458
C-H: C=C[C](C(N)=O)S(C)=O + [H] | 354
N-H: C=CC(C([NH])=O)S(C)=O + [H] | 476
C-H: [CH2]S(=O)C(C=C)C(N)=O + [H] | 430